Electron affinities of radicals, calculated (gas phase, 298.15 K, from a machine-learned potential, ±0.6 kcal/mol)

radical,anion,electron affinity (kcal/mol)
[C]#Cc1ccnc(SC)c1,[C-]#Cc1ccnc(SC)c1,84.4
C[Si](C)(C)C1CCC([N]S(=O)(=O)c2nc3ccncc3[nH]2)C1,C[Si](C)(C)C1CCC([N-]S(=O)(=O)c2nc3ccncc3[nH]2)C1,88.0
C[Si](C)(C)C1CCC(NS(=O)(=O)C2=Nc3ccncc3[N]2)C1,C[Si](C)(C)C1CCC(NS(=O)(=O)c2nc3ccncc3[n-]2)C1,99.2
CC(C)[C]1COC1=O,CC(C)[C-]1COC1=O,41.5
[O]CC1CCC(Cc2ccccc2)CC1,[O-]CC1CCC(Cc2ccccc2)CC1,44.7
COC([O])(CC#N)Cc1ccc(F)cc1,COC([O-])(CC#N)Cc1ccc(F)cc1,77.8
COC(O)([CH]C#N)Cc1ccc(F)cc1,COC(O)([CH-]C#N)Cc1ccc(F)cc1,47.6
[CH2]C(=O)OC(C)[Si](C)(C)C,[CH2-]C(=O)OC(C)[Si](C)(C)C,42.1